**Computed reaction thermochemistry (gas phase, 298.15 K, ±0.03 eV)**

| reaction | type | heat of reaction (eV) | ΔG (eV) |
| --- | --- | --- | --- |
| FC(F)C=CCBr + C=CC=C → FC(F)C1CC=CCC1CBr | Diels-Alder reaction with 1,3-butadiene | -1.835 | -1.157 |
| FC(F)C=CCBr + C → C=CC(F)F + CCBr | exchange of groups with methane | 0.162 | 0.083 |
| FC(F)C=CCBr + Br → FC(F)CC(Br)CBr | addition of hydrogen bromide to the C=C bond | -0.832 | -0.346 |
| FC(F)C=CCBr + ClCl → FC(F)C=CC(Cl)Br + Cl | chlorination of a saturated carbon | -1.086 | -1.060 |
| N#Cc1ccc(C=CCBr)cc1 + C=CC=C → N#Cc1ccc(C2CC=CCC2CBr)cc1 | Diels-Alder reaction with 1,3-butadiene | -1.687 | -1.014 |
| N#Cc1ccc(C=CCBr)cc1 + N → N#Cc1ccc(C=CCN)cc1 + Br | exchange of bromine for amino | 0.219 | 0.231 |
| N#Cc1ccc(C=CCBr)cc1 + O[N+](=O)[O-] → N#Cc1ccc(C=CCBr)c([N+](=O)[O-])c1 + O | nitration of the aromatic ring with nitric acid | -1.058 | -0.989 |
| N#Cc1ccc(C=CCBr)cc1 + ClCl → N#Cc1ccc(C=CCBr)cc1Cl + Cl | chlorination of the aromatic ring | -1.178 | -1.150 |
| CC(=O)OC=CCCl + O → CC(=O)OC(O)CCCl | addition of water to the C=C bond | -0.874 | -0.349 |
| CC(=O)OC=CCCl + Cl → CC(=O)OC(Cl)CCCl | addition of hydrogen chloride to the C=C bond | -0.710 | -0.219 |
| CC(=O)OC=CCCl + C=CC=C → CC(=O)OC1CC=CCC1CCl | Diels-Alder reaction with 1,3-butadiene | -1.875 | -1.205 |
| CC(=O)OC=CCCl + Br → CC(=O)OCC(Br)CCl | addition of hydrogen bromide to the C=C bond | -0.730 | -0.240 |
| ClCC=Cc1ccco1 + [H][H] → ClCCCc1ccco1 | hydrogenation of the C=C bond | -1.183 | -0.790 |
| ClCC=Cc1ccco1 + O[N+](=O)[O-] → O=[N+]([O-])c1ccoc1C=CCCl + O | nitration of the aromatic ring with nitric acid | -1.188 | -1.119 |
| ClCC=Cc1ccco1 + Cl → ClCC(Cl)Cc1ccco1 | addition of hydrogen chloride to the C=C bond | -0.529 | -0.044 |
| ClCC=Cc1ccco1 + O → OCC=Cc1ccco1 + Cl | exchange of chlorine for hydroxyl | 0.254 | 0.275 |
| ClCC=Cc1ccncc1 + C=CC=C → ClCC1CC=CCC1c1ccncc1 | Diels-Alder reaction with 1,3-butadiene | -1.708 | -1.035 |
| ClCC=Cc1ccncc1 + O[N+](=O)[O-] → O=[N+]([O-])c1cnccc1C=CCCl + O | nitration of the aromatic ring with nitric acid | -1.100 | -1.026 |
| ClCC=Cc1ccncc1 + Br → ClCCC(Br)c1ccncc1 | addition of hydrogen bromide to the C=C bond | -0.662 | -0.165 |
| ClCC=Cc1ccncc1 + [H][H] → ClCCCc1ccncc1 | hydrogenation of the C=C bond | -1.238 | -0.833 |
| NCC=CCCl + O → NCC=CCO + Cl | exchange of chlorine for hydroxyl | 0.262 | 0.283 |
| NCC=CCCl + Cl → NCC(Cl)CCCl | addition of hydrogen chloride to the C=C bond | -0.774 | -0.284 |
| NCC=CCCl + ClCl → NC(Cl)C=CCCl + Cl | chlorination of a saturated carbon | -1.505 | -1.465 |
| NCC=CCCl + O → NCC(O)CCCl | addition of water to the C=C bond | -0.612 | -0.102 |
| O=[N+]([O-])c1ccc(C=CCCl)cc1 + O[N+](=O)[O-] → O=[N+]([O-])c1ccc(C=CCCl)c([N+](=O)[O-])c1 + O | nitration of the aromatic ring with nitric acid | -1.046 | -0.973 |
| O=[N+]([O-])c1ccc(C=CCCl)cc1 + 3 [H][H] → Nc1ccc(C=CCCl)cc1 + 2 O | reduction of the nitro group with hydrogen | -4.769 | -4.634 |
| O=[N+]([O-])c1ccc(C=CCCl)cc1 + C → CC=Cc1ccc([N+](=O)[O-])cc1 + CCl | exchange of groups with methane | 0.113 | 0.047 |
| O=[N+]([O-])c1ccc(C=CCCl)cc1 + [H][H] → O=[N+]([O-])c1ccc(CCCCl)cc1 | hydrogenation of the C=C bond | -1.237 | -0.834 |
| OCCC=CCCl + O → OCCC(O)CCCl | addition of water to the C=C bond | -0.535 | -0.019 |
| OCCC=CCCl + C=CC=C → OCCC1CC=CCC1CCl | Diels-Alder reaction with 1,3-butadiene | -1.666 | -0.996 |
| OCCC=CCCl + Cl → OCCCC(Cl)CCl | addition of hydrogen chloride to the C=C bond | -0.625 | -0.158 |
| OCCC=CCCl + ClCl → OCCC=CC(Cl)Cl + Cl | chlorination of a saturated carbon | -1.150 | -1.123 |